## Vibrations, calculated (gas phase, harmonic)

### CCOC(=O)NCS(C)(=O)=O, C5H11NO4S

Vibrational wavenumbers, cm⁻¹: 36, 40, 64, 98, 108, 182, 198, 216, 240, 289, 302, 348, 360, 432, 457, 501, 511, 572, 688, 697, 781, 792, 815, 884, 920, 969, 981, 1033, 1073, 1126, 1174, 1195, 1213, 1247, 1289, 1333, 1343, 1358, 1380, 1403, 1428, 1443, 1452, 1460, 1495, 1502, 1515, 1558, 1784, 3050, 3065, 3082, 3091, 3129, 3134, 3156, 3160, 3171, 3184, 3644
Zero-point energy: 110.3 kcal/mol
Entropy at 298.15 K (vibrations below 60 cm^-1 counted as 60): 467.1 J/(mol K)
Rotational constants (GHz): 2.134, 0.490, 0.472

### C[Si](C)(C)C[C@H]1COC[C@@H]([N+](=O)[O-])[C@H]1OC(F)(F)F, C10H18F3NO4Si

Vibrational wavenumbers, cm⁻¹: 24, 33, 47, 52, 64, 89, 99, 134, 147, 154, 159, 168, 174, 180, 201, 213, 222, 229, 254, 274, 312, 327, 349, 411, 437, 459, 490, 524, 551, 564, 616, 632, 647, 663, 676, 695, 702, 705, 720, 744, 776, 783, 811, 862, 870, 878, 881, 901, 947, 965, 985, 1014, 1032, 1076, 1111, 1132, 1144, 1157, 1192, 1194, 1234, 1247, 1269, 1288, 1291, 1292, 1299, 1311, 1315, 1328, 1343, 1358, 1385, 1398, 1408, 1413, 1440, 1460, 1460, 1464, 1465, 1472, 1478, 1480, 1502, 1513, 1612, 3010, 3014, 3022, 3025, 3025, 3027, 3059, 3089, 3100, 3104, 3110, 3112, 3112, 3112, 3118, 3119, 3120, 3144
Zero-point energy: 181.3 kcal/mol
Entropy at 298.15 K (vibrations below 60 cm^-1 counted as 60): 628.2 J/(mol K)
Rotational constants (GHz): 0.463, 0.258, 0.215

### C1CC[C@H]2SC[C@@H]3CCCN[C@]32CC1, C12H21NS

Vibrational wavenumbers, cm⁻¹: 103, 131, 162, 184, 198, 228, 291, 303, 310, 331, 364, 385, 413, 435, 480, 491, 517, 540, 567, 605, 663, 730, 764, 782, 822, 842, 859, 873, 883, 886, 913, 933, 956, 962, 977, 1012, 1041, 1060, 1062, 1088, 1094, 1116, 1122, 1130, 1154, 1180, 1187, 1211, 1224, 1235, 1238, 1252, 1262, 1290, 1307, 1316, 1321, 1346, 1365, 1371, 1376, 1378, 1380, 1386, 1392, 1399, 1412, 1420, 1474, 1479, 1484, 1488, 1491, 1494, 1501, 1508, 1513, 1525, 2986, 3018, 3021, 3027, 3033, 3035, 3042, 3045, 3046, 3051, 3061, 3070, 3071, 3075, 3082, 3087, 3090, 3100, 3107, 3120, 3484
Zero-point energy: 201.0 kcal/mol
Entropy at 298.15 K (vibrations below 60 cm^-1 counted as 60): 442.2 J/(mol K)
Rotational constants (GHz): 0.790, 0.656, 0.451

### O=C1NC(=O)[C@H](C2CCC2)[C@@H]1CF, C9H12FNO2

Vibrational wavenumbers, cm⁻¹: 42, 79, 105, 121, 124, 142, 169, 250, 295, 320, 349, 421, 487, 561, 624, 636, 647, 675, 713, 781, 791, 805, 852, 914, 915, 935, 942, 968, 998, 1022, 1065, 1074, 1111, 1131, 1186, 1207, 1211, 1231, 1245, 1260, 1268, 1275, 1284, 1298, 1301, 1329, 1339, 1360, 1376, 1409, 1421, 1482, 1491, 1514, 1517, 1801, 1844, 3020, 3046, 3063, 3072, 3077, 3082, 3093, 3108, 3130, 3139, 3145, 3624
Zero-point energy: 129.1 kcal/mol
Entropy at 298.15 K (vibrations below 60 cm^-1 counted as 60): 450.5 J/(mol K)
Rotational constants (GHz): 1.332, 0.610, 0.494

### O=C(O[C@H](CBr)C/C=C/S)/C(=N\O)c1nnns1, C8H9BrN4O3S2

Vibrational wavenumbers, cm⁻¹: 11, 16, 28, 40, 48, 60, 86, 94, 117, 124, 150, 157, 167, 182, 220, 262, 284, 296, 313, 348, 378, 410, 444, 457, 523, 555, 570, 627, 660, 695, 703, 719, 749, 766, 806, 853, 865, 884, 925, 954, 970, 981, 1006, 1043, 1051, 1062, 1100, 1143, 1167, 1236, 1252, 1263, 1275, 1301, 1318, 1337, 1354, 1384, 1389, 1411, 1476, 1482, 1498, 1677, 1678, 1809, 2713, 3031, 3098, 3104, 3111, 3160, 3174, 3179, 3827
Zero-point energy: 112.4 kcal/mol
Entropy at 298.15 K (vibrations below 60 cm^-1 counted as 60): 617.9 J/(mol K)
Rotational constants (GHz): 0.281, 0.151, 0.104

### O=C(O[C@H](CBr)C/C=C\S)/C(=N\O)c1nnns1, C8H9BrN4O3S2

Vibrational wavenumbers, cm⁻¹: 15, 16, 26, 41, 45, 72, 80, 109, 118, 143, 147, 187, 202, 210, 277, 291, 301, 314, 369, 383, 410, 436, 494, 505, 551, 569, 570, 626, 656, 666, 692, 704, 717, 742, 749, 854, 869, 900, 924, 956, 966, 973, 987, 1028, 1048, 1057, 1071, 1124, 1175, 1235, 1253, 1272, 1275, 1287, 1313, 1354, 1383, 1391, 1393, 1404, 1474, 1496, 1501, 1668, 1683, 1806, 2692, 3057, 3068, 3101, 3108, 3153, 3173, 3183, 3828
Zero-point energy: 112.8 kcal/mol
Entropy at 298.15 K (vibrations below 60 cm^-1 counted as 60): 601.0 J/(mol K)
Rotational constants (GHz): 0.494, 0.156, 0.127